**Conformers, calculated (gas phase, atoms numbered as in the SMILES, hydrogens last, from a machine-learned potential, ±0.004 eV)**

C/C=C\[C@H]1C[C@@H]1Br:

conformer	shape	energy above the lowest (eV)
1	C2-C3-C4-C5 -144°	0.000
2	C2-C3-C4-C5 53°	0.018
3	C2-C3-C4-C5 -35°	0.101

C/C=C/[C@H]1C[C@@H]1NC(C)=O:

conformer	shape	energy above the lowest (eV)
1	C2-C3-C4-C5 24°; C5-C6-N7-C8 -142°; C6-N7-C8-C9 -174°	0.000
2	C2-C3-C4-C5 -111°; C5-C6-N7-C8 -156°; C6-N7-C8-C9 -174°	0.019
3	C2-C3-C4-C5 19°; C5-C6-N7-C8 -149°; C6-N7-C8-C9 9°	0.032
4	C2-C3-C4-C5 22°; C5-C6-N7-C8 79°; C6-N7-C8-C9 -9°	0.055

C/C=C\[C@H]1C[C@H]1NC(C)=O:

conformer	shape	energy above the lowest (eV)
1	C2-C3-C4-C5 -154°; C5-C6-N7-C8 -99°; C6-N7-C8-C9 -176°	0.000
2	C2-C3-C4-C5 -138°; C5-C6-N7-C8 -174°; C6-N7-C8-C9 -175°	0.022
3	C2-C3-C4-C5 157°; C5-C6-N7-C8 -78°; C6-N7-C8-C9 6°	0.023
4	C2-C3-C4-C5 57°; C5-C6-N7-C8 152°; C6-N7-C8-C9 175°	0.025
5	C2-C3-C4-C5 48°; C5-C6-N7-C8 -89°; C6-N7-C8-C9 -180°	0.066

C/C=C\[C@H]1C[C@@H]1NC(C)=O:

conformer	shape	energy above the lowest (eV)
1	C2-C3-C4-C5 149°; C5-C6-N7-C8 -147°; C6-N7-C8-C9 8°	0.000
2	C2-C3-C4-C5 -120°; C5-C6-N7-C8 -146°; C6-N7-C8-C9 -179°	0.028
3	C2-C3-C4-C5 52°; C5-C6-N7-C8 -144°; C6-N7-C8-C9 -174°	0.040
4	C2-C3-C4-C5 -124°; C5-C6-N7-C8 78°; C6-N7-C8-C9 176°	0.072
5	C2-C3-C4-C5 70°; C5-C6-N7-C8 -147°; C6-N7-C8-C9 9°	0.076